## Proton affinities of C=Cc1cccc(C(=O)NCC)c1, calculated (isolated molecules, 298.15 K, ±2 kJ/mol)

ion formed: atom; proton affinity (kJ/mol)
- C=Cc1cccc(C(=[OH+])NCC)c1: O; 918.4